Reaction thermochemistry, computed (isolated molecules, 298.15 K, ±3 kJ/mol)

reaction                                                                                              type                                             ΔH (kJ/mol)
C#Cc1cc(C(=O)O)ccc1C(N)=O + CN (methylamine) = C#Cc1cc(C(=O)NC)ccc1C(N)=O + O (water)                 condensation of the acid with methylamine        -26
C#Cc1cc(C(=O)O)ccc1C(N)=O + [H][H] (hydrogen) = C=Cc1cc(C(=O)O)ccc1C(N)=O                             hydrogenation of the C#C bond to C=C             -168
COC(=O)N1CC(C(C)=O)C(C#N)(C(=O)OC)C1 + C (methane) = CC (ethane) + COC(=O)N1CC(C=O)C(C#N)(C(=O)OC)C1  exchange of groups with methane                  46
COC(=O)N1CC(C(C)=O)C(C#N)(C(=O)OC)C1 + O (water) = COC(=O)N1CC(C(C)(O)O)C(C#N)(C(=O)OC)C1             hydration of the carbonyl group                  -31
CCCC#CCSC + [H][H] (hydrogen) = CCCC=CCSC                                                             hydrogenation of the C#C bond to C=C             -168
CCCC#CCSC + ClCl (chlorine) = CCCC#CCSCCl + Cl (hydrogen chloride)                                    chlorination of a saturated carbon               -118
Cc1cc(CCCN2CCCS2)ccn1 + ClCl (chlorine) = ClCc1cc(CCCN2CCCS2)ccn1 + Cl (hydrogen chloride)            chlorination of a saturated carbon               -117
CC(=O)C1CCCC(Cl)N1 + ClCl (chlorine) = CC(=O)C1CC(Cl)CC(Cl)N1 + Cl (hydrogen chloride)                chlorination of a saturated carbon               -116
CC(=O)C1CCCC(Cl)N1 + O (water) = CC(O)(O)C1CCCC(Cl)N1                                                 hydration of the carbonyl group                  -34
CC(=O)c1cocc1N + O[N+](=O)[O-] (nitric acid) = CC(=O)c1c(N)coc1[N+](=O)[O-] + O (water)               nitration of the aromatic ring with nitric acid  -88
CC(=O)c1cocc1N + NO (hydroxylamine) = CC(=NO)c1cocc1N + O (water)                                     oxime formation                                  -40
CC(C)(C)CC(=O)CCN + ClCl (chlorine) = CC(C)(C)CC(=O)CC(N)Cl + Cl (hydrogen chloride)                  chlorination of a saturated carbon               -148
CC(C)(C)CC(=O)CCN + ClCl (chlorine) = CC(C)(CCl)CC(=O)CCN + Cl (hydrogen chloride)                    chlorination of a saturated carbon               -120
COCC(=O)OCSC + C (methane) = CCOC + CSCOC=O                                                           exchange of groups with methane                  26
COCC(=O)OCSC + C (methane) = COC (dimethyl ether) + CSCOC(C)=O                                        exchange of groups with methane                  6